Bond strengths of N=COC(F)(F)F (calculated, gas phase, 298.15 K, machine-learned potential, ±0.4 kcal/mol)

bond	radicals formed	bond dissociation enthalpy (kcal/mol)
C-O	N=C[O] + F[C](F)F	92.1
N-H	[N]=COC(F)(F)F + [H]	99.9
C-H	N=[C]OC(F)(F)F + [H]	101.4
C-O	[CH]=N + [O]C(F)(F)F	102.7
C-F	N=CO[C](F)F + [F]	127.3